Calculated geometry (gas phase, Å, at the energy minimum)

24
C7H14NOP
H 2.2749 0.5125 1.0640
H 0.7516 1.3098 1.5001
C -1.1481 2.1427 -0.3187
H -1.5972 -1.7685 -1.2099
H 1.3968 -1.6578 1.9763
H 0.5918 2.4016 -2.8047
C 1.2002 0.3778 1.1588
H -1.8556 1.7475 0.4100
P -0.4495 0.7783 -1.3264
H 1.5862 2.1495 -1.3570
H -1.6071 -3.4866 -1.0010
C -0.3945 -1.0560 0.9239
H -1.6960 2.8140 -0.9790
N -1.4656 -2.5701 -0.6161
H -0.3796 2.7135 0.2024
H 0.3673 -0.6427 3.0035
C 0.9624 1.6554 -2.1033
H 1.1178 -0.8772 -0.6173
H -1.3215 -0.5368 1.1798
C 0.6937 -0.8278 1.9837
H 1.5700 0.9426 -2.6593
O -0.3361 -3.4436 1.1421
C 0.4512 -0.2059 -0.0672
C -0.7134 -2.4721 0.5153
SMILES: CP(C)[C@H]1CC[C@@H]1C(N)=O

43
C11H23N4O2PS2
C 0.2636 -1.1333 -1.1968
C 0.4321 -2.6639 0.8809
H 0.4548 -5.2700 3.6663
H -1.8186 0.7726 -2.0759
H -1.8779 -0.3851 0.1225
H 1.9174 -0.4315 0.6792
H 1.2870 1.3474 -1.7021
H -2.7086 1.7396 -0.8840
C 0.7755 -4.3764 3.1314
P -0.1318 -4.3061 1.5393
S 0.8869 4.2611 -2.3981
H 2.3979 1.9006 0.1372
C -1.8125 -3.9031 2.1611
H -2.4750 -3.6720 1.3279
H -1.4108 3.8128 -2.4652
H 1.8438 -4.4673 2.9382
H 1.3201 -1.2470 -1.4551
H -1.8168 -3.0698 2.8629
H -0.2824 -1.0161 -2.1356
H 1.5121 -2.7784 0.7320
C 0.9220 -0.0705 0.9591
H 1.2210 4.1514 -0.1958
H -2.2067 -4.7893 2.6581
H -0.7503 2.9516 -0.2649
N 1.1053 1.2736 1.4904
H 0.6017 -3.5023 3.7577
C 0.6386 1.4478 -0.8348
H -1.3110 -2.3486 -0.3431
S 0.2127 -1.2942 2.0704
C -1.7422 1.2907 -1.1094
C 0.0963 0.0978 -0.3140
H 0.1990 1.6069 1.8092
O 2.0340 3.4365 -2.6162
O 0.5749 5.3470 -3.2676
C -0.6062 2.3052 -1.1327
H -0.4393 2.5816 -3.2885
N 1.4071 2.0418 0.2998
N 1.0454 4.8687 -0.8990
C -0.2270 -2.3975 -0.4786
N -1.2996 0.4308 -0.0169
H -0.0400 -3.2645 -1.1162
C -0.5336 3.1726 -2.3760
H 0.3411 5.5489 -0.6570
SMILES: CP(C)[C@H]1CC[C@]23NC[C@H](CS(N)(=O)=O)[C@H]2NN[C@H]3S1

43
C11H23N4O2PS2
H -2.0717 3.7384 3.9378
P 2.1518 -2.4166 -2.7596
C 1.0477 -0.5758 0.9523
N -1.8894 2.9106 3.3893
H 1.5670 0.2563 0.4727
H 0.4046 -0.0274 -2.7343
H -2.4848 1.9485 0.0197
H -1.0653 2.3933 3.6810
C -2.7398 1.8902 1.0763
H 1.5237 -0.9071 -4.5802
H -3.2058 -0.3287 -0.1226
O -2.6721 4.4510 1.6332
O -0.5458 3.2263 1.2761
H -1.5108 -1.8704 -0.3985
C 2.4621 -1.2584 -4.1553
C -0.3684 0.3710 -0.7652
H 4.4359 -1.7797 -2.1019
H 4.3873 -3.2753 -3.0595
S -1.8846 3.2719 1.7914
N 1.2377 -0.2572 2.3844
C -2.3703 0.5506 1.7094
C 0.2992 -0.5745 -1.7949
N -1.4557 -1.4313 0.5106
H -1.3596 0.6158 -1.1506
C 3.8950 -2.7130 -2.2662
H 0.9505 -1.0363 2.9695
H 3.9317 -3.3075 -1.3556
H -1.0206 -0.7357 2.4746
H -3.8036 2.0904 1.1933
H 0.5762 1.6022 2.1262
H -2.9038 0.4828 2.6553
S 1.7722 -2.0167 0.1679
N 0.2288 0.7828 2.6171
H -0.3792 -1.4061 -2.0055
C 1.6791 -1.1736 -1.4609
C -0.4348 -0.3734 0.5723
H 3.0660 -0.4013 -3.8518
H 0.1853 1.3072 -0.6759
H -3.4279 -1.3492 1.2979
H 2.4339 -0.3796 -1.4361
C -0.9075 0.1928 1.9072
C -2.7285 -0.6845 0.7950
H 2.9941 -1.8026 -4.9357
SMILES: CP(C)[C@H]1CC[C@]23NC[C@H](CS(N)(=O)=O)[C@@H]2NN[C@H]3S1

43
C11H23N4O2PS2
H -0.6287 0.9902 2.2063
H 3.3410 -1.5509 0.5177
H 0.8666 -1.3186 6.2149
H -0.1779 -2.2967 -1.2196
H -3.0487 3.2126 -2.5204
C -3.3305 2.6823 -3.4309
H 0.6672 1.4671 -1.3279
O 0.7656 -3.5050 3.8486
H -0.0738 -0.3664 -2.9262
C 0.3187 -0.4393 -0.2967
P -2.0908 1.4111 -3.8866
H -1.4440 -1.4350 -3.1004
H -4.3039 2.2134 -3.2906
H 1.9275 -0.2530 3.3706
H -2.9762 0.0455 -2.1326
C -0.9923 -0.7003 -2.4333
H 2.8522 -1.7755 3.2352
S 0.7438 -2.1061 4.1438
H -0.7052 -1.0840 1.5482
H 1.6627 -2.7886 6.0418
H -0.5163 2.9755 -2.8415
H -3.4177 3.3966 -4.2492
H 2.8662 0.0869 0.9993
O -0.4830 -1.3699 4.1307
H 2.1400 -0.1601 -1.2725
C 1.8887 -1.2970 3.0632
H -1.5722 -1.4679 -0.5228
C -0.6491 -1.3239 -1.0876
C 0.2139 -0.5960 1.2366
N 1.4402 -1.8986 5.6204
S -1.6745 1.4625 -0.7820
H -0.6013 3.1664 -4.6060
C -0.5755 2.4423 -3.7920
H 0.3129 1.8256 -3.9288
N 0.2695 0.7683 1.8004
N 1.7229 -0.7916 -0.6034
H 1.2638 -2.4649 1.3714
C 0.0771 1.0672 -0.5016
C -1.9796 0.4670 -2.2898
C 2.4904 -0.8804 0.6379
H 1.4751 1.8970 0.7021
C 1.4540 -1.4167 1.6140
N 0.4814 1.7092 0.7391
SMILES: CP(C)[C@H]1CC[C@]23NC[C@@H](CS(N)(=O)=O)[C@H]2NN[C@@H]3S1

45
C14H27N2PS
C 1.7052 1.3905 -0.0709
S -0.1601 -0.8502 5.2863
H 0.6329 0.0078 -3.0638
H 2.5021 -0.0517 -1.4278
H -2.5704 -1.2294 5.4622
C 0.5275 0.4514 -2.0735
C -0.3389 -2.0598 3.9200
H 2.6793 1.6300 0.3591
N -1.4847 -0.4017 2.4022
H 3.5135 1.7919 -4.8167
H -2.0062 -0.1567 -2.0092
C -0.1983 -0.5464 -1.1806
C -0.3967 0.0213 0.2333
H -0.1061 1.3392 -2.1798
C -1.9195 -0.6703 4.7940
H 1.1362 2.3255 -0.1078
H 1.9552 1.0031 -4.5262
H -1.0100 0.9294 0.1465
H -2.4333 -2.0834 3.1604
H -3.1093 -2.1614 -1.5181
C -2.1786 -1.9161 -1.0073
H -2.2633 0.3557 4.6978
H -0.7492 0.2331 2.6913
H -0.4778 -3.0685 4.3057
H -0.5267 -1.8706 1.2020
C -1.1673 -0.9774 1.0968
C 0.9634 0.3989 0.8201
C -1.6545 -1.3804 3.4574
H 1.5642 -0.5113 0.9290
H 2.2090 4.0921 -3.5147
H -2.9780 -2.1554 0.9834
N -1.4307 -0.9736 -1.8314
H 0.8636 0.8275 1.8195
H 1.4137 3.8733 -1.9629
H 0.8233 2.9973 -3.3922
H -3.1100 -0.5206 0.3480
C 2.9495 1.1776 -4.1152
C -2.4564 -1.3957 0.3967
P 2.9157 2.0264 -2.4860
C 1.8798 0.8507 -1.4915
C 1.7125 3.3612 -2.8770
H 0.4761 -2.0447 3.1995
H 3.4675 0.2236 -4.0180
H -1.5930 -2.8383 -0.9513
H 0.4288 -1.4440 -1.0894
SMILES: CP(C)[C@H]1CC[C@H]2[C@H](C1)NCC[C@@H]2NC1CSC1

45
C14H27N2PS
H -1.6654 1.6085 -1.2964
H 0.3593 -1.1035 -2.5071
H -0.9285 -2.2962 -2.5056
H 3.7701 3.6879 0.7936
H -1.1528 2.5163 0.8165
H -1.1586 -2.4275 1.1185
C -0.3875 1.7462 0.9476
H 2.1090 0.8855 1.7332
H -3.5637 -4.5912 -0.0532
C 0.9864 2.2746 0.5347
N -1.0180 0.8321 -1.2369
C 0.2613 -0.5926 0.2657
C -2.6120 -4.5693 0.4686
H -0.3695 1.5006 2.0145
H 0.3278 -0.8937 1.3198
H 3.0086 1.5139 0.3613
C -1.4504 -3.8737 -0.2461
C -0.1455 -1.8274 -0.5451
H 0.9455 2.5864 -0.5148
P 1.4514 3.7419 1.5616
H 0.7244 -2.5007 -0.5906
H 2.3766 -0.8536 -0.0191
H -1.7323 0.1110 0.6201
H -2.7499 -4.1951 1.4831
H 3.1715 5.3336 0.9528
H 0.1688 4.9545 -0.1572
H 0.3527 -5.2055 -0.5826
C -0.5326 -1.4312 -1.9714
C 2.9116 4.3318 0.6118
H -1.7685 0.0023 -2.9939
H 2.7098 4.3655 -0.4609
H 1.6195 0.2097 -1.2009
H 0.5271 5.9595 1.2605
C 0.2283 4.9639 0.9331
H -0.7583 4.7631 1.3472
C -0.3769 -4.9123 0.1673
H -1.6034 -3.9488 -1.3224
C 1.6329 -0.0629 -0.1449
C -1.5582 -0.3101 -1.9713
S -1.6874 -6.1534 0.4802
H -2.4913 -0.6794 -1.5263
N -1.2763 -2.4894 0.1134
H 0.1261 -4.6345 1.0941
C -0.8070 0.5022 0.1715
C 2.0251 1.1614 0.6761
SMILES: CP(C)[C@H]1CC[C@H]2[C@@H](C1)NCC[C@@H]2NC1CSC1